Conformers, calculated (gas phase, atoms numbered as in the SMILES, hydrogens last, ±0.004 eV)

C(=N\[C@]12CCCN[C@H]1CCC2)/c1nn[nH]n1:

| conformer | shape | relative energy (eV) |
| --- | --- | --- |
| 1 | C1-N2-C3-C4 -108°; N2-C1-C12-N13 -179°; N2 on C3 axial; C11 on C3 equatorial; C9 on C8 axial | 0.000 |
| 2 | C1-N2-C3-C4 -80°; N2-C1-C12-N13 -179°; N2 on C3 equatorial; C11 on C3 axial; C9 on C8 equatorial | 0.046 |
| 3 | C1-N2-C3-C4 -76°; N2-C1-C12-N13 1°; N2 on C3 equatorial; C11 on C3 axial; C9 on C8 equatorial | 0.069 |
| 4 | C1-N2-C3-C4 57°; N2-C1-C12-N13 -1°; N2 on C3 equatorial; C11 on C3 axial; C9 on C8 equatorial | 0.084 |

C(=N/[C@]12CCNC[C@H]1CCCCN2)/c1cscn1:

| conformer | shape | relative energy (eV) |
| --- | --- | --- |
| 1 | C1-N2-C3-C4 -98°; N2-C1-C14-C15 -148°; N2 on C3 axial; N13 on C3 equatorial; C9 on C8 axial; hydrogen bond N13-H···N18 2.02 Å | 0.000 |
| 2 | C1-N2-C3-C4 -85°; N2-C1-C14-C15 -163°; N2 on C3 equatorial; N13 on C3 axial; C9 on C8 equatorial; hydrogen bond N13-H···N18 2.02 Å | 0.024 |
| 3 | C1-N2-C3-C4 -70°; N2-C1-C14-C15 -12°; N2 on C3 equatorial; N13 on C3 axial; C9 on C8 equatorial | 0.134 |
| 4 | C1-N2-C3-C4 -88°; N2-C1-C14-C15 -160°; hydrogen bond N13-H···N18 2.00 Å | 0.156 |
| 5 | C1-N2-C3-C4 -62°; N2-C1-C14-C15 -24° | 0.180 |

C(=N/[C@]12CCNC[C@@H]1CCCCN2)/c1cscn1:

| conformer | shape | relative energy (eV) |
| --- | --- | --- |
| 1 | C1-N2-C3-C4 -81°; N2-C1-C14-C15 -168°; N2 on C3 axial; N13 on C3 equatorial; C9 on C8 equatorial; hydrogen bond N13-H···N18 2.02 Å | 0.000 |
| 2 | C1-N2-C3-C4 -70°; N2-C1-C14-C15 -11°; N2 on C3 axial; N13 on C3 equatorial; C9 on C8 equatorial | 0.043 |
| 3 | C1-N2-C3-C4 -86°; N2-C1-C14-C15 -158°; N2 on C3 axial; N13 on C3 equatorial; C9 on C8 equatorial; hydrogen bond N13-H···N18 2.09 Å | 0.101 |
| 4 | C1-N2-C3-C4 -87°; N2-C1-C14-C15 -123°; N2 on C3 axial; N13 on C3 equatorial; C9 on C8 equatorial | 0.107 |

C(=N\[C@]12CCNC[C@@H]1CCCCN2)/c1cscn1:

| conformer | shape | relative energy (eV) |
| --- | --- | --- |
| 1 | C1-N2-C3-C4 -101°; N2-C1-C14-C15 0°; N2 on C3 axial; N13 on C3 equatorial; C9 on C8 equatorial | 0.000 |
| 2 | C1-N2-C3-C4 -73°; N2-C1-C14-C15 2°; N2 on C3 axial; N13 on C3 equatorial; C9 on C8 equatorial | 0.020 |
| 3 | C1-N2-C3-C4 -85°; N2-C1-C14-C15 1°; N2 on C3 axial; N13 on C3 equatorial; C9 on C8 equatorial | 0.055 |
| 4 | C1-N2-C3-C4 -63°; N2-C1-C14-C15 0°; N2 on C3 axial; N13 on C3 equatorial; C9 on C8 equatorial | 0.079 |
| 5 | C1-N2-C3-C4 -66°; N2-C1-C14-C15 2°; N2 on C3 axial; N13 on C3 equatorial; C9 on C8 equatorial | 0.161 |